**Bonds broken and formed, calculated (gas phase, 298.15 K, bond dissociation enthalpies in kJ/mol, ±2 kJ/mol)**

COCC=CC(=O)CC(C)=O + water (O) → COCC=CC(=O)CC(=O)O + methane (C)
Broken: C-C in COCC=CC(=O)CC(C)=O 360, O-H in water (O) 496
Formed: C-O in COCC=CC(=O)CC(=O)O 459, C-H in methane (C) 438
ΔH = 856 - 897 = -41 kJ/mol